# Bond dissociation enthalpies of CC(Cc1ccccc1)=[N+]=[N-] (computed, isolated molecules, 298.15 K, some bonds left out, from a machine-learned potential, ±2 kJ/mol)

bond,radicals formed,bond dissociation enthalpy (kJ/mol)
C-H,CC(Cc1cc[c]cc1)=[N+]=[N-] + [H],472
C-H,CC(Cc1[c]cccc1)=[N+]=[N-] + [H],471
C-H,CC(Cc1c[c]ccc1)=[N+]=[N-] + [H],471
C-C,[CH3] + [N-]=[N+]=[C]Cc1ccccc1,358
C-C,[CH2]C(C)=[N+]=[N-] + [c]1ccccc1,307
C-H,[CH2]C(Cc1ccccc1)=[N+]=[N-] + [H],304
C-H,CC([CH]c1ccccc1)=[N+]=[N-] + [H],292